## Isomers (computed, isolated molecules, 298.15 K)

### C8H16N2OS (±0.2 kcal/mol)

isomer: relative enthalpy (kcal/mol)
C[S@](=O)[C@@](N)(C#N)CC(C)(C)C: 1.3
C[S@](=O)[C@](N)(C#N)CC(C)(C)C: 0.0

### C10H20N2O (±0.2 kcal/mol)

CCO[C@]12CCCC[C@H]1NCNC2: 4.4
CCO[C@]12CCCC[C@@H]1NCNC2: 0.0

### C10H17N5O (±0.3 kcal/mol)

CC(=O)N[C@]12CC[C@H](C#N)[C@@H]1N[C@@H](CN)N2: 12.3
CC(=O)N[C@]12CC[C@H](C#N)[C@H]1N[C@H](CN)N2: 1.2
CC(=O)N[C@]12CC[C@@H](C#N)[C@H]1N[C@H](CN)N2: 0.9
CC(=O)N[C@]12CC[C@H](C#N)[C@H]1N[C@@H](CN)N2: 0.0

### C9H14O2S (±0.2 kcal/mol)

C=C[C@H](S)OC/C=C\CC(C)=O: 0.3
C=C[C@H](S)OC/C=C/CC(C)=O: 0.0

### C13H13F3O (±0.7 kcal/mol)

C=C(CO/C=C/Cc1ccccc1)C(F)(F)F: 29.1
C=C(CO/C=C/C(F)(F)F)c1ccc(C)cc1: 23.1
O=C(Cc1ccc(C(F)(F)F)cc1)C1CCC1: 9.6
CC(=O)C/C=C(/C)c1ccc(C(F)(F)F)cc1: 0.0

### C12H13ClS (±0.2 kcal/mol)

C=C[C@H](S/C=C/Cl)c1ccc(C)cc1: 0.9
C=C[C@H](S/C=C\Cl)c1ccc(C)cc1: 0.0

### C8H11NO2S (±0.5 kcal/mol)

CCc1ncccc1S(C)(=O)=O: 29.4
COC(=O)c1nc(C(C)C)cs1: 15.3
COC(=O)c1csc(C(C)C)n1: 13.7
CC(=O)Oc1csc(C(C)C)n1: 11.9
CC(C)(C)c1csc(C(=O)O)n1: 1.4
CC(C)(C)c1nc(C(=O)O)cs1: 0.0

### C6H7NO4S (±0.2 kcal/mol)

CS(=O)(=O)/C(=N\O)c1ccoc1: 3.6
CS(=O)(=O)/C(=N/O)c1ccoc1: 0.0